Electron affinities of radicals (computed, gas phase, 298.15 K, ±2 kJ/mol)

radical: anion | electron affinity (kJ/mol)
N#C[CH]CCCCCO: N#C[CH-]CCCCCO | 175
N#CCCCCCC[O]: N#CCCCCCC[O-] | 232
N#C[CH]CCCCN: N#C[CH-]CCCCN | 139
N#CCCCCC[NH]: N#CCCCCC[NH-] | 120
N#C[CH]CCCS: N#C[CH-]CCCS | 153
N#CCCCC[S]: N#CCCCC[S-] | 235
N#C[CH]CCC[N+](=O)[O-]: N#C[CH-]CCC[N+](=O)[O-] | 182
N#C[CH]CCF: N#C[CH-]CCF | 164
N#C[CH]CCP(=O)(O)O: N#C[CH-]CCP(=O)(O)O | 230
N#CCCCP([O])(=O)O: N#CCCCP(=O)([O-])O | 444
[NH]C(=O)CCCB(O)O: [NH-]C(=O)CCCB(O)O | 347
NC(=O)[CH]CCB(O)O: NC(=O)[CH-]CCB(O)O | 198
NC(=O)CCCB([O])O: NC(=O)CCCB([O-])O | 355
[NH]C(=O)CCCC(N)=O: [NH-]C(=O)CCCC(N)=O | 339
NC(=O)[CH]CCC(N)=O: NC(=O)[CH-]CCC(N)=O | 209
[NH]C(=O)CCCC1CC1: [NH-]C(=O)CCCC1CC1 | 278
NC(=O)[CH]CCC1CC1: NC(=O)[CH-]CCC1CC1 | 143
[NH]C(=O)CCCCCO: [NH-]C(=O)CCCCCO | 316
NC(=O)[CH]CCCCO: NC(=O)[CH-]CCCCO | 195
[NH]C(=O)CCCCCl: [NH-]C(=O)CCCCCl | 296
NC(=O)[CH]CCCCl: NC(=O)[CH-]CCCCl | 174